Geometry and vibrations, computed (gas phase, Å, at the energy minimum)

C=CCCC(=O)OCCN, C7H13NO2

23
C=CCCC(=O)OCCN C7H13NO2
H 0.6118 2.1060 -0.5642
C 0.2704 -1.8185 0.1668
H -2.4408 -1.9200 -0.8316
H -0.4555 -1.7266 0.9727
H 0.5741 2.9210 3.5253
H 1.1223 -2.3851 0.5468
C -1.7060 -1.1644 -2.6362
C -1.5901 -1.8540 -1.5027
N 0.9195 2.3055 2.8024
H 2.0313 1.7814 0.4502
H 0.4034 -2.5202 -1.8568
H -0.6996 2.6952 1.4414
O 0.4473 0.4785 0.7021
C -0.3293 -2.5237 -1.0508
C 0.9432 1.8026 0.4272
H 0.5922 1.3754 3.0274
C 0.7850 -0.4518 -0.2058
H -2.6329 -0.6798 -2.9073
H -0.5329 -3.5624 -0.7857
O 1.4332 -0.2118 -1.1921
C 0.3945 2.7031 1.5011
H 0.7297 3.7181 1.2869
H -0.8709 -1.0682 -3.3171

Vibrational wavenumbers, cm⁻¹: 11, 48, 67, 85, 98, 171, 194, 255, 269, 325, 346, 417, 426, 498, 601, 659, 710, 839, 861, 870, 902, 934, 945, 973, 992, 1017, 1025, 1060, 1113, 1128, 1147, 1208, 1214, 1244, 1269, 1277, 1324, 1348, 1359, 1384, 1415, 1452, 1458, 1479, 1493, 1506, 1509, 1659, 1695, 1794, 2998, 3049, 3059, 3070, 3086, 3104, 3119, 3130, 3139, 3149, 3239, 3513, 3598
Zero-point energy: 522 kJ/mol
Entropy at 298.15 K (vibrations below 60 cm^-1 counted as 60): 448.8 J/(mol K)
Rotational constants (GHz): 2.561, 0.601, 0.583

C=CCCC(=O)OCCO, C7H12O3

22
C=CCCC(=O)OCCO C7H12O3
H -0.8510 -2.7033 -0.9789
C 0.5424 1.8977 0.4971
H 2.3314 2.2583 -0.5928
H 2.3705 0.8051 0.4007
H -2.2123 -2.5065 1.0817
C 1.3601 0.5703 -1.4867
H 0.9009 0.8976 2.3165
H -1.7177 0.2506 0.9148
C -1.3832 -1.7851 -0.7376
C 0.6896 -0.7021 -1.0450
H 2.2609 0.2976 -2.0332
C -1.6006 -1.6673 0.7537
O -2.3040 -0.4895 1.0951
O -0.6405 -0.6540 -1.2315
H -0.1252 2.5647 -0.0393
H 0.6974 1.1315 -2.1425
C 0.2587 1.5652 1.7568
O 1.2657 -1.6347 -0.5436
H -0.6412 -1.7209 1.2714
H -2.3312 -1.7401 -1.2657
H -0.6107 1.9592 2.2641
C 1.7398 1.4056 -0.2552

Vibrational wavenumbers, cm⁻¹: 30, 72, 90, 102, 110, 153, 229, 256, 340, 347, 376, 425, 440, 515, 639, 657, 742, 829, 867, 883, 918, 952, 972, 979, 1023, 1037, 1062, 1102, 1128, 1134, 1204, 1243, 1248, 1283, 1315, 1324, 1355, 1380, 1402, 1418, 1432, 1460, 1482, 1487, 1496, 1508, 1691, 1791, 3045, 3050, 3075, 3083, 3097, 3110, 3135, 3139, 3148, 3153, 3234, 3806
Zero-point energy: 490 kJ/mol
Entropy at 298.15 K (vibrations below 60 cm^-1 counted as 60): 436.1 J/(mol K)
Rotational constants (GHz): 1.630, 1.121, 0.786

C=CCCC(=O)OCOC, C7H12O3

22
C=CCCC(=O)OCOC C7H12O3
O 1.9650 0.6524 1.5331
H 1.6672 -1.0194 2.5652
C 1.6703 -0.6920 1.5317
H -1.8163 0.6813 -2.1455
H -2.0954 -0.1653 0.8058
O 1.1172 -1.5079 -0.9858
H -1.2936 -1.8955 -1.5971
H -1.5774 -2.4675 0.0501
C -1.7530 0.7874 -1.0672
H 3.0522 0.5806 -0.2337
C -1.3174 1.9335 -0.5469
C -1.2482 -1.6159 -0.5468
H -1.2305 2.0624 0.5242
C 2.2772 1.1778 0.2490
H 1.3964 1.2030 -0.3915
H 2.6375 2.1887 0.4119
H -1.0373 2.7673 -1.1746
C -2.1437 -0.4077 -0.2547
H -3.1735 -0.6887 -0.4841
C 0.1995 -1.3592 -0.2213
O 0.3371 -0.9510 1.0593
H 2.3668 -1.2644 0.9190

Vibrational wavenumbers, cm⁻¹: 32, 67, 72, 92, 116, 138, 196, 215, 292, 341, 404, 423, 431, 550, 636, 658, 700, 848, 863, 929, 945, 961, 989, 999, 1021, 1048, 1105, 1135, 1187, 1201, 1229, 1247, 1257, 1288, 1325, 1351, 1360, 1376, 1446, 1460, 1477, 1482, 1494, 1500, 1515, 1520, 1695, 1798, 3033, 3046, 3062, 3071, 3104, 3110, 3128, 3140, 3148, 3153, 3165, 3235
Zero-point energy: 489 kJ/mol
Entropy at 298.15 K (vibrations below 60 cm^-1 counted as 60): 442.5 J/(mol K)
Rotational constants (GHz): 1.728, 1.018, 0.800

C=CCCC(=O)OCOc1ccccc1, C12H14O3

29
C=CCCC(=O)OCOc1ccccc1 C12H14O3
H -0.3361 -4.2341 0.7844
H 1.4921 4.2731 0.6287
O -0.2277 -0.2062 0.9451
H -1.4666 4.9392 -2.3909
O -1.3187 -1.9009 -0.0717
C -0.2896 -1.3746 0.2514
C -1.1481 2.3549 -0.2344
H 0.4366 2.1373 1.2131
O -1.8379 1.1958 0.0227
C 1.4873 -5.2520 0.9152
H 0.5664 5.6856 -1.1789
H -2.5593 2.7978 -1.7714
C 1.1037 -3.3002 -0.5985
H 2.1089 -3.5352 -0.9495
H 1.1427 -5.9519 1.6624
H 1.5169 -1.1779 -0.7819
C -0.0024 2.7549 0.4453
C 1.0944 -1.8754 -0.0552
H -2.2580 -0.2729 1.2931
C -1.4706 0.4561 1.1409
H 0.4311 -3.3487 -1.4560
H -1.3233 1.0927 2.0108
H 2.5096 -5.3525 0.5737
C 0.0865 4.7544 -0.9161
C -1.0541 4.3335 -1.5966
C -1.6719 3.1398 -1.2591
C 0.6847 -4.3071 0.4281
H 1.7006 -1.7878 0.8465
C 0.6027 3.9623 0.0987

Vibrational wavenumbers, cm⁻¹: 19, 28, 44, 54, 82, 100, 116, 176, 219, 253, 305, 328, 369, 419, 434, 483, 512, 540, 568, 614, 631, 684, 689, 703, 766, 796, 836, 838, 858, 907, 933, 937, 980, 998, 1005, 1016, 1018, 1036, 1046, 1064, 1099, 1108, 1140, 1171, 1178, 1195, 1199, 1218, 1269, 1280, 1318, 1320, 1352, 1361, 1366, 1398, 1450, 1460, 1465, 1486, 1492, 1513, 1535, 1640, 1652, 1694, 1814, 3048, 3052, 3088, 3094, 3106, 3142, 3166, 3175, 3185, 3192, 3206, 3213, 3222, 3235
Zero-point energy: 626 kJ/mol
Entropy at 298.15 K (vibrations below 60 cm^-1 counted as 60): 507.2 J/(mol K)
Rotational constants (GHz): 1.691, 0.232, 0.222

C=CCCC(=O)OC[Si](C)(C)C, C9H18O2Si

30
C=CCCC(=O)OC[Si](C)(C)C C9H18O2Si
H 1.0593 -1.4427 -2.5759
H 0.6032 -2.6414 -1.3630
C 0.6754 -1.5715 -1.5628
H -2.6193 2.2218 1.0162
H -1.7215 1.4750 -2.4940
C -0.9165 0.2256 1.6207
H 1.4748 -0.3792 2.1557
H -4.0988 1.2704 0.8859
H -2.7270 0.3679 2.6875
H -0.3317 -1.1535 -1.5299
C -2.4232 0.1804 1.6565
H 3.4485 -2.5431 -0.1418
Si 1.7738 -0.7161 -0.3215
C 1.8739 1.1061 -0.6879
C -3.0181 1.2476 0.7355
H 4.1055 -1.0248 0.4713
O -0.3879 -0.9911 1.4536
C -2.7097 0.9657 -0.7023
H -1.4798 2.6330 -1.0717
H 1.2903 -2.0781 1.7000
O -0.2640 1.2346 1.7334
C 3.4859 -1.4661 -0.3110
H -3.1384 0.0605 -1.1216
H -2.7630 -0.8160 1.3807
C -1.9292 1.7303 -1.4646
H 2.3490 1.2729 -1.6567
H 3.9895 -1.2962 -1.2636
H 2.4562 1.6274 0.0723
H 0.8816 1.5545 -0.7064
C 1.0611 -1.0539 1.4054

Vibrational wavenumbers, cm⁻¹: 26, 29, 47, 73, 84, 109, 140, 152, 157, 164, 175, 198, 211, 219, 230, 306, 310, 360, 427, 456, 600, 616, 655, 664, 680, 685, 706, 708, 726, 780, 813, 858, 869, 871, 881, 903, 944, 963, 974, 1011, 1024, 1060, 1126, 1213, 1243, 1268, 1287, 1290, 1292, 1297, 1321, 1324, 1357, 1400, 1454, 1454, 1456, 1458, 1461, 1468, 1471, 1476, 1480, 1492, 1694, 1782, 3027, 3027, 3030, 3047, 3051, 3061, 3102, 3108, 3110, 3110, 3112, 3112, 3115, 3121, 3131, 3136, 3145, 3234
Zero-point energy: 665 kJ/mol
Entropy at 298.15 K (vibrations below 60 cm^-1 counted as 60): 541.4 J/(mol K)
Rotational constants (GHz): 1.245, 0.507, 0.445

C=CCCC(=O)OCc1ccncc1, C11H13NO2

27
C=CCCC(=O)OCc1ccncc1 C11H13NO2
H 2.2236 1.9666 1.9970
C -0.7603 -1.4683 -1.8442
O 0.8500 2.3498 -0.0946
O 1.6464 0.3546 -0.7705
H 3.3287 0.9021 1.1106
H -1.7506 -0.5025 2.2193
H -2.2342 -3.0201 -1.6480
C -1.5794 0.7042 -1.3136
C -0.7209 -0.6892 1.9507
H 1.3802 -0.1246 -2.7073
C 1.7158 -0.1464 2.0995
H -3.6476 0.7214 -0.7336
H 0.7964 1.5023 -2.2714
H 2.3080 -0.3048 3.0026
H 0.0265 -2.1409 -2.1592
H -1.4389 1.7679 -1.1857
H 0.0439 0.8472 3.1434
C 2.2851 1.0793 1.3707
N -3.0473 -1.1957 -1.1625
C 0.2731 0.0396 2.4557
C 0.8463 0.4609 -1.9640
C 1.5139 1.3672 0.1124
H -0.5293 -1.4907 1.2489
H 1.8294 -1.0287 1.4703
C -2.8102 0.1137 -1.0513
C -2.0264 -1.9617 -1.5567
C -0.5223 -0.1032 -1.7184

Vibrational wavenumbers, cm⁻¹: 29, 40, 51, 81, 96, 99, 153, 208, 250, 310, 338, 375, 384, 426, 448, 505, 588, 648, 656, 678, 715, 760, 812, 836, 860, 871, 893, 935, 947, 983, 989, 1005, 1009, 1010, 1015, 1031, 1044, 1093, 1110, 1112, 1216, 1238, 1245, 1252, 1254, 1278, 1304, 1323, 1353, 1373, 1375, 1409, 1446, 1458, 1480, 1494, 1499, 1532, 1614, 1650, 1694, 1796, 3046, 3068, 3090, 3100, 3132, 3141, 3149, 3151, 3170, 3175, 3189, 3209, 3237
Zero-point energy: 583 kJ/mol
Entropy at 298.15 K (vibrations below 60 cm^-1 counted as 60): 482.5 J/(mol K)
Rotational constants (GHz): 1.097, 0.528, 0.448